Calculated positions (bohr), a relaxed molecule. Atoms in the order of the SMILES, hydrogens last

23
C10H8N2O3
N 2.061 11.078 -0.603
C 1.716 8.923 -0.429
C 1.283 6.257 -0.221
C 3.265 4.561 -0.618
C 2.841 1.987 -0.415
C 0.433 1.051 0.156
C -0.119 -1.658 0.328
C 1.248 -3.421 -0.856
O 0.872 -5.977 -0.795
C -0.972 -6.853 0.803
N -3.617 -6.352 -0.206
O -3.865 -5.858 -2.429
O -5.299 -6.552 1.360
C -1.523 2.775 0.581
C -1.117 5.355 0.394
H 5.127 5.269 -1.058
H 4.407 0.699 -0.664
H -1.786 -2.161 1.400
H 2.831 -2.985 -2.065
H -0.820 -8.895 0.910
H -0.936 -5.992 2.669
H -3.388 2.079 1.044
H -2.642 6.673 0.716

Bonds of each atom but hydrogen, with their lengths:
N1: C2 2.189
C2: N1 2.189, C3 2.709
C3: C2 2.709, C4 2.639, C15 2.637
C4: C3 2.639, C5 2.617, H16 2.040
C5: C4 2.617, C6 2.646, H17 2.043
C6: C5 2.646, C7 2.770, C14 2.642
C7: C6 2.770, C8 2.526, H18 2.045
C8: C7 2.526, O9 2.584, H19 2.039
O9: C8 2.584, C10 2.593
C10: O9 2.593, N11 2.875, H20 2.050, H21 2.055
N11: C10 2.875, O12 2.291, O13 2.307
O12: N11 2.291
O13: N11 2.307
C14: C6 2.642, C15 2.618, H22 2.044
C15: C3 2.637, C14 2.618, H23 2.041

Double bonds: C7=C8, N11=O12
Triple bond: N1#C2
Aromatic bonds: C3:C4, C3:C15, C4:C5, C5:C6, C6:C14, C14:C15

SMILES: N#Cc1ccc(/C=C/OC[N+](=O)[O-])cc1